**Enthalpies of isomers (calculated, gas phase, 298.15 K)**

C15H20S (±3 kJ/mol)

| isomer | relative enthalpy (kJ/mol) |
| --- | --- |
| c1ccc(CS[C@H]2CC[C@@H]3CCC[C@@H]32)cc1 | 0.0 |
| c1ccc(CS[C@@]23CCC[C@@H]2CCC3)cc1 | 0.9 |
| c1ccc2c(c1)CCC[C@H]1CCCCS[C@H]21 | 5.1 |
| C=C[C@H](S/C=C/c1ccc(C)cc1)C(C)C | 106.7 |
| C=C[C@H](C[C@@H](C=C)c1ccc(C)cc1)SC | 125.8 |
| C=C[C@@H](C[C@@H](C=C)C1CCC1)c1cccs1 | 227.9 |

C6H9F3 (±0.8 kJ/mol)

| isomer | relative enthalpy (kJ/mol) |
| --- | --- |
| CC/C=C/CC(F)(F)F | 0.0 |
| CC/C=C\CC(F)(F)F | 5.0 |

C9H10S (±0.8 kJ/mol)

| isomer | relative enthalpy (kJ/mol) |
| --- | --- |
| CS[C@H]1C=CC2=CC=C[C@H]21 | 0.0 |
| CS[C@H]1C=CC2=CC=C[C@@H]21 | 4.0 |

C9H15NO (±0.9 kJ/mol)

| isomer | relative enthalpy (kJ/mol) |
| --- | --- |
| CC(=O)[C@H]1C[C@@H]2CCNC[C@@H]21 | 0.0 |
| CC(=O)[C@H]1C[C@H]2CCNC[C@H]21 | 5.0 |
| CC(=O)[C@H]1C[C@H]2CCNC[C@@H]21 | 31.9 |
| CC(=O)[C@H]1C[C@@H]2CCNC[C@H]21 | 35.3 |